# Conformers, calculated (isolated molecules, atoms numbered as in the SMILES, hydrogens last, from a machine-learned potential, ±0.1 kcal/mol)

## NCC#Cc1cc2cccc(S)c2cn1

conformer: shape, energy above the lowest (kcal/mol)
1: H16-N1-C2-C3 -57°; C10-C11-S12-H24 0°, 0.00
2: H16-N1-C2-C3 -58°; C10-C11-S12-H24 -133°, 0.43
3: H16-N1-C2-C3 60°; C10-C11-S12-H24 0°, 1.53
4: H16-N1-C2-C3 -59°; C10-C11-S12-H24 -133°, 1.87

## NC/C(=C\N[C@H](F)c1nnno1)C(=O)Nc1ccncc1

1: H22-N1-C2-C3 62°; N1-C2-C3-C4 -122°; C3-C4-N5-C6 161°; C4-N5-C6-F7 -78°; N5-C6-C8-N9 -127°; hydrogen bond N15-H···N1 1.98 Å, 0.00
2: H22-N1-C2-C3 180°; N1-C2-C3-C4 118°; C3-C4-N5-C6 162°; C4-N5-C6-F7 -80°; N5-C6-C8-N9 -127°; hydrogen bond N15-H···N1 2.00 Å, 0.20
3: H22-N1-C2-C3 61°; N1-C2-C3-C4 -118°; C3-C4-N5-C6 -165°; C4-N5-C6-F7 62°; N5-C6-C8-N9 -106°; hydrogen bond N15-H···N1 2.00 Å, 2.33
4: H22-N1-C2-C3 -64°; N1-C2-C3-C4 112°; C3-C4-N5-C6 1°; C4-N5-C6-F7 -67°; N5-C6-C8-N9 12°; hydrogen bond N15-H···N1 1.96 Å, 2.34

## NC/C(=C/OCc1ccc(NN)c(C(=O)O)c1)c1nn[nH]n1

1: H23-N1-C2-C3 -59°; N1-C2-C3-C4 -105°; C3-C4-O5-C6 151°; C4-O5-C6-C7 -68°; O5-C6-C7-C8 141°; hydrogen bond N11-H···O15 1.86 Å; hydrogen bond O16-H···N19 2.04 Å, 0.00
2: H23-N1-C2-C3 -65°; N1-C2-C3-C4 -113°; C3-C4-O5-C6 179°; C4-O5-C6-C7 179°; O5-C6-C7-C8 -179°; hydrogen bond N11-H···O15 1.91 Å, 0.11
3: H23-N1-C2-C3 173°; N1-C2-C3-C4 -112°; C3-C4-O5-C6 149°; C4-O5-C6-C7 -71°; O5-C6-C7-C8 154°; hydrogen bond N11-H···O15 1.92 Å, 0.37
4: H23-N1-C2-C3 -52°; N1-C2-C3-C4 114°; C3-C4-O5-C6 168°; C4-O5-C6-C7 175°; O5-C6-C7-C8 -106°; hydrogen bond N11-H···O15 1.92 Å, 0.59
5: H23-N1-C2-C3 -62°; N1-C2-C3-C4 -103°; C3-C4-O5-C6 -19°; C4-O5-C6-C7 -52°; O5-C6-C7-C8 -41°; hydrogen bond N11-H···O15 1.92 Å, 0.64

## NC/C(=C/c1cnc(NOCNN)[nH]1)c1cccnc1

1: H21-N1-C2-C3 61°; N1-C2-C3-C4 -2°; C3-C4-C5-C6 176°; N7-C8-N9-O10 155°; C8-N9-O10-C11 123°, 0.00
2: H21-N1-C2-C3 178°; N1-C2-C3-C4 118°; C3-C4-C5-C6 180°; N7-C8-N9-O10 157°; C8-N9-O10-C11 121°, 0.92
3: H21-N1-C2-C3 -61°; N1-C2-C3-C4 2°; C3-C4-C5-C6 -175°; N7-C8-N9-O10 -155°; C8-N9-O10-C11 -116°, 1.11
4: H21-N1-C2-C3 55°; N1-C2-C3-C4 -115°; C3-C4-C5-C6 -179°; N7-C8-N9-O10 -23°; C8-N9-O10-C11 105°, 3.63
5: H21-N1-C2-C3 64°; N1-C2-C3-C4 118°; C3-C4-C5-C6 -13°; N7-C8-N9-O10 -153°; C8-N9-O10-C11 -132°, 4.96

## NC/C(=C/c1nc(NN)n[nH]1)c1nnno1

1: H17-N1-C2-C3 -67°; N1-C2-C3-C4 -110°; C3-C4-C5-N6 178°; N6-C7-N8-N9 -162°; C7-N8-N9-H23 29°; hydrogen bond N11-H···N13 1.92 Å, 0.00
2: H17-N1-C2-C3 73°; N1-C2-C3-C4 -111°; C3-C4-C5-N6 173°; N6-C7-N8-N9 -163°; C7-N8-N9-H23 -86°; hydrogen bond N11-H···N13 1.92 Å, 0.20
3: H17-N1-C2-C3 78°; N1-C2-C3-C4 5°; C3-C4-C5-N6 179°; N6-C7-N8-N9 163°; C7-N8-N9-H23 -30°; hydrogen bond N11-H···N13 1.91 Å, 0.31
4: H17-N1-C2-C3 74°; N1-C2-C3-C4 -113°; C3-C4-C5-N6 171°; N6-C7-N8-N9 -23°; C7-N8-N9-H23 86°; hydrogen bond N11-H···N13 1.92 Å, 0.94
5: H17-N1-C2-C3 -79°; N1-C2-C3-C4 -5°; C3-C4-C5-N6 180°; N6-C7-N8-N9 -24°; C7-N8-N9-H23 -29°; hydrogen bond N11-H···N13 1.91 Å, 0.94

## NC/C(=N/O)[C@@H]1C[C@H](C(=O)Oc2ccoc2)C1

1: H18-N1-C2-C3 -170°; N1-C2-C3-N4 -117°; C3-N4-O5-H22 -179°; C2-C3-C6-C7 110°; C7-C8-C9-O10 -80°, 0.00
2: H18-N1-C2-C3 71°; N1-C2-C3-N4 -110°; C3-N4-O5-H22 178°; C2-C3-C6-C7 11°; C7-C8-C9-O10 10°, 0.17
3: H18-N1-C2-C3 -57°; N1-C2-C3-N4 -4°; C3-N4-O5-H22 -179°; C2-C3-C6-C7 105°; C7-C8-C9-O10 -74°, 0.38
4: H18-N1-C2-C3 59°; N1-C2-C3-N4 -3°; C3-N4-O5-H22 -179°; C2-C3-C6-C7 107°; C7-C8-C9-O10 -43°, 0.48
5: H18-N1-C2-C3 71°; N1-C2-C3-N4 -120°; C3-N4-O5-H22 -179°; C2-C3-C6-C7 -124°; C7-C8-C9-O10 -33°, 1.68